Computed tautomeric equilibria (isolated molecules, 298.15 K, ±0.02 eV):

{"tautomer_a": "CCC1CCC(CN)C1=O", "tautomer_b": "CCC1=C(O)C(CN)CC1", "delta_h_a_to_b_ev": 0.310, "delta_g_a_to_b_ev": 0.316}
{"tautomer_a": "CCC1CCC(CN)C1=O", "tautomer_b": "CCC1CCC(CN)=C1O", "delta_h_a_to_b_ev": 0.324, "delta_g_a_to_b_ev": 0.332}
{"tautomer_a": "C=C(C=CNC(C)=O)CCO", "tautomer_b": "C=C(CC=NC(=C)O)CCO", "delta_h_a_to_b_ev": 1.075, "delta_g_a_to_b_ev": 1.096}
{"tautomer_a": "C=C(C=CNC(C)=O)CCO", "tautomer_b": "C=C(O)N=CC=C(C)CCO", "delta_h_a_to_b_ev": 0.904, "delta_g_a_to_b_ev": 0.899}
{"tautomer_a": "C=C(C=CNC(C)=O)CCO", "tautomer_b": "CC(=O)NC=CC(C)=CCO", "delta_h_a_to_b_ev": -0.009, "delta_g_a_to_b_ev": -0.068}
{"tautomer_a": "C=C(C=CNC(C)=O)CCO", "tautomer_b": "C=C(C=CN=C(C)O)CCO", "delta_h_a_to_b_ev": 0.546, "delta_g_a_to_b_ev": 0.511}
{"tautomer_a": "CS(=O)(=O)CC=C[N+](=O)[O-]", "tautomer_b": "CS(=O)(=O)CC=C=[N+]([O-])O", "delta_h_a_to_b_ev": 1.564, "delta_g_a_to_b_ev": 1.587}